Computed electron affinities of radicals (gas phase, 298.15 K, machine-learned potential, ±0.02 eV)

radical	anion	electron affinity (eV)
[O]C(=O)c1ccncc1Br	O=C([O-])c1ccncc1Br	4.013
[O]C(=O)c1ccncc1C(=O)O	O=C([O-])c1ccncc1C(=O)O	4.951
[O]C(=O)c1ccncc1C(F)(F)F	O=C([O-])c1ccncc1C(F)(F)F	4.187
[O]C(=O)c1ccncc1CO	O=C([O-])c1ccncc1CO	4.392
[O]C(=O)c1ccncc1Cc1ccccc1	O=C([O-])c1ccncc1Cc1ccccc1	4.044
[O]C(=O)c1ccncc1F	O=C([O-])c1ccncc1F	3.998
[O]C(=O)c1ccncc1[N+](=O)[O-]	O=C([O-])c1ccncc1[N+](=O)[O-]	4.371
[O]C(=O)c1cnccc1-c1ccccc1	O=C([O-])c1cnccc1-c1ccccc1	3.835
[O]C(=O)c1cnccc1Br	O=C([O-])c1cnccc1Br	3.921
[O]C(=O)c1cnccc1Cc1ccccc1	O=C([O-])c1cnccc1Cc1ccccc1	3.949
[O]C(=O)c1cnccc1F	O=C([O-])c1cnccc1F	3.886
[O]C(=O)c1cnccc1O	O=C([O-])c1cnccc1O	4.552
[O]c1ccncc1C(=O)O	O=C(O)c1cnccc1[O-]	4.085